Relaxed molecules, calculated positions (Å). Atoms in the order of the SMILES, hydrogens last

CS(=O)(=O)[C@H]1C=C[C@H](CC#N)C=C1

24
CS(=O)(=O)[C@H]1C=C[C@H](CC#N)C=C1
C 0.066 1.409 -2.504
S -1.581 1.347 -1.871
O -2.001 2.686 -1.577
O -2.367 0.521 -2.741
C -1.427 0.475 -0.298
C -0.924 -0.915 -0.515
C 0.190 -1.376 0.055
C 1.040 -0.576 0.995
C 1.191 -1.299 2.351
C 1.816 -2.611 2.201
N 2.310 -3.645 2.040
C 0.502 0.802 1.228
C -0.610 1.274 0.663
H 0.697 1.952 -1.807
H -0.010 1.945 -3.447
H 0.425 0.397 -2.668
H -2.479 0.461 0.008
H -1.504 -1.544 -1.177
H 0.507 -2.394 -0.140
H 2.048 -0.495 0.571
H 0.212 -1.425 2.811
H 1.802 -0.699 3.027
H 1.053 1.433 1.916
H -0.954 2.277 0.876

CC[C@@H]1O[C@H]1CO

17
CC[C@@H]1O[C@H]1CO
C -0.030 2.567 -0.373
C -0.711 1.371 0.281
C 0.118 0.130 0.160
O 0.120 -0.490 -1.146
C -0.476 -1.186 -0.042
C 0.234 -2.457 0.336
O 1.635 -2.317 0.268
H -0.645 3.461 -0.297
H 0.155 2.367 -1.427
H 0.927 2.776 0.104
H -0.890 1.569 1.340
H -1.681 1.188 -0.185
H 1.105 0.162 0.609
H -1.558 -1.253 -0.093
H -0.110 -3.263 -0.321
H -0.014 -2.731 1.362
H 1.820 -1.893 -0.576

CC(=O)CCC(=N)OCOc1ccccc1

31
CC(=O)CCC(=N)OCOc1ccccc1
C 1.627 1.766 -0.911
C 2.183 0.423 -0.532
O 3.000 0.281 0.352
C 1.666 -0.763 -1.324
C 1.920 -2.094 -0.626
C 1.095 -2.222 0.621
N 1.464 -2.312 1.824
O -0.234 -2.207 0.296
C -1.135 -2.001 1.362
O -1.112 -0.679 1.814
C -1.526 0.302 0.959
C -1.465 1.598 1.475
C -1.861 2.674 0.696
C -2.319 2.472 -0.606
C -2.375 1.181 -1.111
C -1.979 0.089 -0.340
H 0.574 1.807 -0.624
H 1.671 1.907 -1.991
H 2.175 2.555 -0.404
H 2.171 -0.742 -2.293
H 0.603 -0.624 -1.526
H 1.652 -2.910 -1.298
H 2.972 -2.186 -0.364
H 2.476 -2.270 1.877
H -2.114 -2.266 0.964
H -0.862 -2.606 2.219
H -1.102 1.734 2.484
H -1.811 3.673 1.104
H -2.624 3.311 -1.213
H -2.725 1.010 -2.120
H -2.008 -0.903 -0.763

CC(=O)O/N=C/O

12
CC(=O)O/N=C/O
C -0.840 0.678 -2.082
C -0.556 0.899 -0.625
O -0.812 1.875 0.012
O 0.060 -0.219 -0.130
N 0.373 -0.090 1.246
C 0.930 -1.169 1.627
O 1.330 -1.309 2.894
H -1.477 -0.195 -2.207
H 0.090 0.492 -2.615
H -1.330 1.559 -2.480
H 1.124 -2.027 0.998
H 1.109 -0.494 3.362

FC(F)[C@H]1C=C[C@H](Br)C=C1

17
FC(F)[C@H]1C=C[C@H](Br)C=C1
F 1.097 1.723 2.342
C 0.629 0.487 2.030
F -0.070 0.046 3.109
C -0.284 0.568 0.819
C 0.463 1.144 -0.344
C 0.581 0.527 -1.520
C -0.028 -0.797 -1.799
Br -1.321 -0.584 -3.296
C -0.747 -1.396 -0.647
C -0.867 -0.781 0.530
H 1.483 -0.175 1.883
H -1.084 1.256 1.116
H 0.927 2.111 -0.196
H 1.129 0.993 -2.327
H 0.690 -1.488 -2.231
H -1.194 -2.368 -0.802
H -1.404 -1.263 1.335

C#CCC/N=C(/CSC)OC

24
C#CCC/N=C(/CSC)OC
C 0.435 -1.806 3.051
C 1.142 -1.884 2.078
C 2.001 -1.942 0.897
C 1.821 -0.722 -0.002
N 0.476 -0.726 -0.554
C 0.034 0.357 -1.044
C -1.376 0.405 -1.546
S -2.499 1.162 -0.337
C -2.434 -0.099 0.948
O 0.802 1.476 -1.064
C 0.296 2.666 -1.659
H -0.186 -1.748 3.909
H 3.043 -2.009 1.217
H 1.770 -2.841 0.328
H 2.021 0.191 0.564
H 2.549 -0.766 -0.815
H -1.479 0.988 -2.458
H -1.694 -0.615 -1.741
H -3.017 0.285 1.782
H -1.411 -0.281 1.266
H -2.875 -1.027 0.593
H 1.062 3.418 -1.500
H 0.144 2.534 -2.731
H -0.630 2.983 -1.184

CC#C/C(CC(C)(C)C)=N/C

28
CC#C/C(CC(C)(C)C)=N/C
C 2.111 2.503 2.896
C 1.396 1.390 2.282
C 0.786 0.470 1.791
C 0.109 -0.628 1.146
C 0.517 -0.883 -0.291
C -0.239 -0.052 -1.350
C -1.736 -0.355 -1.310
C 0.316 -0.443 -2.718
C -0.024 1.445 -1.135
N -0.741 -1.272 1.855
C -1.458 -2.408 1.318
H 1.643 2.791 3.835
H 3.144 2.229 3.099
H 2.115 3.369 2.236
H 1.581 -0.655 -0.375
H 0.395 -1.939 -0.530
H -2.164 -0.107 -0.338
H -1.932 -1.408 -1.512
H -2.255 0.234 -2.066
H -0.196 0.106 -3.510
H 0.183 -1.510 -2.905
H 1.381 -0.218 -2.784
H -0.495 2.005 -1.944
H -0.456 1.781 -0.193
H 1.038 1.690 -1.122
H -1.366 -3.228 2.028
H -1.139 -2.752 0.334
H -2.516 -2.150 1.264

O=C(C[C@@H]1CO1)O/N=C\CO

20
O=C(C[C@@H]1CO1)O/N=C\CO
O 0.823 -2.757 0.057
C 0.166 -1.769 0.171
C -0.484 -1.269 1.441
C 0.366 -0.186 2.049
C -0.232 0.989 2.678
O 0.346 1.072 1.370
O -0.082 -0.853 -0.810
N 0.602 -1.139 -2.027
C 0.465 -0.135 -2.803
C -0.270 1.145 -2.491
O 0.362 1.909 -1.491
H -0.567 -2.109 2.127
H -1.473 -0.870 1.219
H 1.359 -0.488 2.366
H 0.312 1.523 3.445
H -1.310 1.076 2.704
H 0.955 -0.272 -3.759
H -1.301 0.900 -2.224
H -0.291 1.765 -3.384
H 0.254 1.467 -0.639